**Calculated enthalpies of isomers (isolated molecules, 298.15 K)**

C10H13NO (±0.2 kcal/mol):

isomer	relative enthalpy (kcal/mol)
Nc1ccc([C@@H]2C[C@@H]2CO)cc1	0.0
Nc1ccc([C@@H]2C[C@H]2CO)cc1	0.2

C4H8N2O2S (±0.19 kcal/mol):

isomer	relative enthalpy (kcal/mol)
N[C@@H]1O[C@H](/C=N/O)CS1	0.0
N[C@@H]1O[C@H](/C=N\O)CS1	0.1
N[C@@H]1O[C@@H](/C=N/O)CS1	0.2
N[C@@H]1O[C@@H](/C=N\O)CS1	0.2

C5H10ClNO3 (±0.5 kcal/mol):

isomer	relative enthalpy (kcal/mol)
COC[C@@H](NCCl)C(=O)O	0.0
CN(C)COC(=O)[C@@H](O)Cl	1.7
CN(C)[C@@H](O)C(=O)OCCl	5.2

C19H28OS (±0.3 kcal/mol):

isomer	relative enthalpy (kcal/mol)
CC(C)(C)[C@@H]1CCC[C@@H]2[C@@H](CSc3ccccc3)CO[C@@H]21	0.0
CC(C)(C)[C@@H]1CCC[C@@H]2[C@@H](CSc3ccccc3)CO[C@H]21	0.7
CC(C)(C)[C@@H]1CCC[C@@H]2[C@H](CSc3ccccc3)CO[C@H]21	2.0
CC(C)(C)[C@@H]1CCC[C@H]2[C@@H](CSc3ccccc3)CO[C@@H]21	9.1

C12H20N2O6S (±0.9 kcal/mol):

isomer	relative enthalpy (kcal/mol)
CC(=O)N[C@@]1(C(=O)O)CCC[C@@H]2C[C@@H](S(N)(=O)=O)OC[C@H]21	0.0
COC(=O)OC/C(=N/O)[C@@H](O)[C@@H](NC(C)=O)[C@H]1CCSC1	43.1

C12H8N2O (±0.2 kcal/mol):

isomer	relative enthalpy (kcal/mol)
C#C/C=N\C(=O)Cc1ccc(C#N)cc1	0.0
C#C/C=N/C(=O)Cc1ccc(C#N)cc1	0.4